# Geometry, calculated (isolated molecules, Å, at the energy minimum)

30
C12H15O2P
C 2.4887 -1.1972 -2.5537
H 2.2925 -2.0455 -3.1944
C -0.2364 0.9494 0.9133
C -0.4921 1.2085 -0.4946
H -2.1181 -2.1636 0.9941
C -1.1961 0.4975 1.7508
H 0.2155 2.2083 -2.2201
O -1.5419 0.9052 -1.0473
C -3.5848 -0.4938 2.8398
H 0.7443 1.1644 1.3179
H -3.6952 -1.9009 0.2230
H 3.1750 1.8376 -0.2724
P -2.9330 0.1485 1.2313
H 4.9398 0.1527 -0.6464
H -3.0210 -1.3301 3.2619
H -3.6773 0.3075 3.5744
C 0.6342 1.8586 -1.2784
O -0.8533 0.3860 3.0584
H 4.5039 -1.7957 -2.1088
C 1.7345 0.8544 -1.5189
H -1.5894 0.0168 3.5523
C -2.7076 -1.4723 0.3933
H -4.5947 -0.8527 2.6427
H 1.0268 2.7110 -0.7232
H 0.5273 -0.3601 -2.8101
H -2.2273 -1.3096 -0.5663
C 3.7323 -1.0574 -1.9440
C 2.9807 0.9854 -0.9112
C 3.9764 0.0361 -1.1225
C 1.4967 -0.2490 -2.3408

Structure: CP(C)/C(O)=C\C(=O)Cc1ccccc1